# Vibrations, calculated (isolated molecules, harmonic)

## O=C(O)C[C@@H]1NC(=O)[C@@H]1CO, C6H9NO4

Harmonic vibrations (cm^-1): 45, 69, 92, 112, 128, 186, 209, 324, 349, 430, 462, 482, 524, 539, 582, 639, 673, 709, 777, 827, 879, 894, 957, 993, 1025, 1046, 1129, 1131, 1169, 1175, 1210, 1243, 1250, 1285, 1316, 1340, 1385, 1404, 1407, 1425, 1442, 1467, 1509, 1805, 1839, 3040, 3061, 3068, 3097, 3100, 3112, 3627, 3770, 3804
Zero-point energy: 99.4 kcal/mol
Entropy at 298.15 K (vibrations below 60 cm^-1 counted as 60): 432.2 J/(mol K)
Rotational constants (GHz): 1.939, 0.715, 0.597

## COCN(C)C(=O)CS(C)(=O)=O, C6H13NO4S

Harmonic vibrations (cm^-1): 43, 52, 65, 81, 83, 124, 152, 185, 195, 223, 248, 276, 310, 356, 361, 442, 454, 474, 502, 505, 620, 696, 731, 797, 837, 927, 948, 983, 993, 1006, 1066, 1092, 1145, 1162, 1184, 1187, 1202, 1231, 1267, 1296, 1339, 1358, 1372, 1414, 1439, 1452, 1459, 1466, 1477, 1488, 1501, 1508, 1518, 1530, 1542, 1720, 3006, 3038, 3044, 3064, 3073, 3093, 3116, 3150, 3153, 3161, 3170, 3172, 3184
Zero-point energy: 128.0 kcal/mol
Entropy at 298.15 K (vibrations below 60 cm^-1 counted as 60): 498.3 J/(mol K)
Rotational constants (GHz): 1.365, 0.546, 0.461

## CO[C@@H]1NC[C@@H](NC(C)=O)[C@@H]1SC, C8H16N2O2S

Harmonic vibrations (cm^-1): 42, 51, 54, 77, 95, 106, 132, 162, 171, 195, 205, 240, 266, 320, 352, 375, 432, 442, 477, 560, 640, 655, 702, 727, 777, 800, 848, 898, 929, 952, 973, 980, 985, 1005, 1051, 1061, 1088, 1098, 1118, 1141, 1166, 1186, 1219, 1234, 1260, 1288, 1301, 1313, 1336, 1352, 1369, 1386, 1402, 1408, 1461, 1472, 1480, 1483, 1494, 1495, 1497, 1499, 1525, 1560, 1728, 3013, 3031, 3051, 3058, 3072, 3075, 3095, 3105, 3132, 3141, 3144, 3148, 3151, 3176, 3514, 3659
Zero-point energy: 155.3 kcal/mol
Entropy at 298.15 K (vibrations below 60 cm^-1 counted as 60): 516.3 J/(mol K)
Rotational constants (GHz): 1.032, 0.518, 0.395